Calculated geometry (gas phase, Å, at the energy minimum)

20
C7H9N3O
H 1.128 -4.227 0.684
H -0.303 -3.470 -0.227
H 1.963 -2.027 1.236
H 2.052 0.074 2.383
C 0.912 0.393 0.599
H -3.368 1.711 -1.120
C 0.398 -0.880 0.244
N -0.709 -0.976 -0.480
N -1.341 0.128 -0.873
H 2.348 1.615 1.556
H 3.010 0.102 0.908
N 0.291 1.489 0.213
O -1.426 2.414 -0.888
H -2.946 3.276 -1.871
C -2.612 2.264 -1.671
C -0.818 1.292 -0.512
C 2.158 0.557 1.411
C 0.600 -3.346 0.353
H -2.395 1.739 -2.598
C 1.057 -2.127 0.655
SMILES: C=Cc1nnc(OC)nc1C

49
C17H25N3O3S
H 0.609 1.737 4.476
H -0.643 2.893 -5.205
N -0.216 0.989 -4.473
H 0.247 0.890 6.927
H -2.054 1.863 -4.945
C -0.120 -0.077 0.710
H -1.933 -0.989 -1.298
N 0.800 -0.307 2.936
H -2.224 0.754 5.111
C 0.685 -1.625 -1.119
C -1.285 -0.134 -1.511
O 0.055 -2.439 -3.659
C -0.826 0.947 6.748
H 1.715 -1.818 -1.422
H 1.553 2.059 -4.770
H -1.793 0.504 -2.232
C -1.026 0.660 -0.240
C 0.663 -1.147 0.309
C 0.042 -0.640 -2.081
H 0.681 0.237 -2.216
C -1.022 1.877 -5.293
O -0.370 2.851 2.038
C -0.157 -1.265 -3.447
C -1.148 0.716 5.278
H 1.781 0.380 -4.276
H 1.304 0.745 -5.941
H 2.082 -3.441 0.018
H -0.812 2.780 4.673
C 2.263 -2.968 0.973
H -1.009 1.594 -6.356
H -0.800 -0.269 4.970
C 1.176 1.046 -4.891
C 1.453 -1.781 1.294
H 3.382 -3.023 2.755
N 1.513 -1.362 2.559
C 0.010 0.287 2.059
C -0.477 1.772 4.414
H -0.560 1.617 -0.487
C -0.706 -0.373 -4.549
H -0.489 -0.861 -5.510
H 3.738 -4.361 1.516
H -1.961 0.898 0.265
H -1.793 -0.362 -4.428
H 0.170 -2.586 -1.195
S -0.898 1.689 2.696
C 3.182 -3.479 1.796
H -1.310 0.196 7.370
H -1.171 1.927 7.076
O -2.301 1.396 2.577
SMILES: C=Cc1nnc(S(=O)(=O)CCC)c2c1C[C@@H](C(=O)CN(C)C)CC2